Computed geometry of C=C/C=C(\C(=O)B(O)O)c1cccs1, C9H9BO3S (isolated molecules, Å, at the energy minimum):

Rotational constants (GHz): 0.695, 0.528, 0.336

23
C=C/C=C(\C(=O)B(O)O)c1cccs1
C -2.9972 -1.8628 2.0911
C -1.7670 -1.3851 1.8538
C -1.3991 -0.8733 0.5508
C -0.1982 -0.3663 0.1815
C 0.9417 -0.2558 1.1426
O 1.2086 -1.1688 1.9169
B 1.8309 1.0978 1.2964
O 2.7780 1.0548 2.2542
O 1.6562 2.2378 0.5934
C 0.0301 0.1787 -1.1570
C 1.2080 0.1732 -1.8663
C 1.0897 0.7683 -3.1492
C -0.1748 1.2231 -3.3954
S -1.2214 0.9392 -2.0720
H -3.7480 -1.8856 1.3123
H -3.2735 -2.2448 3.0624
H -1.0219 -1.3896 2.6355
H -2.1894 -0.8817 -0.1947
H 2.7537 0.1895 2.6784
H 1.0161 2.1482 -0.1156
H 2.1198 -0.2635 -1.4852
H 1.9013 0.8521 -3.8544
H -0.5435 1.7145 -4.2795